**Conformers, calculated (gas phase, atoms numbered as in the SMILES, hydrogens last, ±0.004 eV)**

O=C(Cc1cnoc1)[C@H]1CCCN1

conformer	shape	energy above the lowest (eV)
1	O1-C2-C3-C4 33°; C2-C3-C4-C5 -54°; O1-C2-C9-C10 -103°; hydrogen bond N13-H···O1 2.16 Å	0.000
2	O1-C2-C3-C4 60°; C2-C3-C4-C5 -52°; O1-C2-C9-C10 -109°; hydrogen bond N13-H···O1 2.16 Å	0.001
3	O1-C2-C3-C4 21°; C2-C3-C4-C5 -52°; O1-C2-C9-C10 -110°	0.009
4	O1-C2-C3-C4 57°; C2-C3-C4-C5 -54°; O1-C2-C9-C10 -117°	0.010
5	O1-C2-C3-C4 -83°; C2-C3-C4-C5 61°; O1-C2-C9-C10 -105°; hydrogen bond N13-H···O1 2.16 Å	0.016

O=C(Cc1cnoc1)c1cc(NS(=O)(=O)c2ccccc2)cnn1

conformer	shape	energy above the lowest (eV)
1	O1-C2-C3-C4 105°; C2-C3-C4-C5 -75°; O1-C2-C9-C10 -19°; C10-C11-N12-S13 -113°; C11-N12-S13-O14 165°	0.000
2	O1-C2-C3-C4 -105°; C2-C3-C4-C5 -87°; O1-C2-C9-C10 21°; C10-C11-N12-S13 42°; C11-N12-S13-O14 -66°	0.012
3	O1-C2-C3-C4 106°; C2-C3-C4-C5 -85°; O1-C2-C9-C10 -11°; C10-C11-N12-S13 26°; C11-N12-S13-O14 -56°	0.064
4	O1-C2-C3-C4 -107°; C2-C3-C4-C5 -91°; O1-C2-C9-C10 11°; C10-C11-N12-S13 -23°; C11-N12-S13-O14 -174°	0.067
5	O1-C2-C3-C4 13°; C2-C3-C4-C5 -53°; O1-C2-C9-C10 6°; C10-C11-N12-S13 -22°; C11-N12-S13-O14 -173°	0.090

O=C(Cc1cnoc1)c1cncnc1

conformer	shape	energy above the lowest (eV)
1	O1-C2-C3-C4 8°; C2-C3-C4-C5 -54°; O1-C2-C9-C10 175°	0.000
2	O1-C2-C3-C4 99°; C2-C3-C4-C5 -56°; O1-C2-C9-C10 -178°	0.006
3	O1-C2-C3-C4 -101°; C2-C3-C4-C5 -114°; O1-C2-C9-C10 -176°	0.027
4	O1-C2-C3-C4 99°; C2-C3-C4-C5 97°; O1-C2-C9-C10 173°	0.033

O=C(Cc1cnsn1)Nc1ccccc1

conformer	shape	energy above the lowest (eV)
1	O1-C2-C3-C4 135°; C2-C3-C4-C5 -113°; O1-C2-N9-C10 -2°; C2-N9-C10-C11 -175°; hydrogen bond N9-H···N8 2.14 Å	0.000
2	O1-C2-C3-C4 -68°; C2-C3-C4-C5 60°; O1-C2-N9-C10 -1°; C2-N9-C10-C11 -180°	0.068

O=C(Cc1cnsn1)c1cccnc1

conformer	shape	energy above the lowest (eV)
1	O1-C2-C3-C4 -102°; C2-C3-C4-C5 61°; O1-C2-C9-C10 -1°	0.000
2	O1-C2-C3-C4 -99°; C2-C3-C4-C5 67°; O1-C2-C9-C10 -4°	0.001
3	O1-C2-C3-C4 99°; C2-C3-C4-C5 -63°; O1-C2-C9-C10 -173°	0.010
4	O1-C2-C3-C4 7°; C2-C3-C4-C5 -58°; O1-C2-C9-C10 -2°	0.017
5	O1-C2-C3-C4 7°; C2-C3-C4-C5 -52°; O1-C2-C9-C10 179°	0.048

O=C(Cc1coc2cc(O)cc([N+](=O)[O-])c12)[C@H]1CC[C@H](CO)NC1

conformer	shape	energy above the lowest (eV)
1	O1-C2-C3-C4 -1°; C2-C3-C4-C5 120°; C8-C9-O10-H29 -178°; C11-C12-N13-O14 -29°; O1-C2-C17-C18 -42°; C2 on C17 equatorial; C21 on C20 equatorial; hydrogen bond O22-H···N23 2.25 Å	0.000
2	O1-C2-C3-C4 -9°; C2-C3-C4-C5 122°; C8-C9-O10-H29 0°; C11-C12-N13-O14 -29°; O1-C2-C17-C18 -78°; C2 on C17 equatorial; C21 on C20 equatorial	0.059
3	O1-C2-C3-C4 5°; C2-C3-C4-C5 -121°; C8-C9-O10-H29 178°; C11-C12-N13-O14 27°; O1-C2-C17-C18 -54°; C2 on C17 equatorial; C21 on C20 equatorial	0.110
4	O1-C2-C3-C4 0°; C2-C3-C4-C5 120°; C8-C9-O10-H29 -179°; C11-C12-N13-O14 -28°; O1-C2-C17-C18 -41°; C2 on C17 equatorial; C21 on C20 equatorial	0.149
5	O1-C2-C3-C4 5°; C2-C3-C4-C5 -121°; C8-C9-O10-H29 1°; C11-C12-N13-O14 -152°; O1-C2-C17-C18 86°; C2 on C17 equatorial; C21 on C20 equatorial	0.210